Enthalpies of homolysis of c1nsc2c1CNCS2 (calculated, isolated molecules, 298.15 K, from a machine-learned potential, ±2 kJ/mol)

| bond | radicals formed | enthalpy of homolysis (kJ/mol) |
| --- | --- | --- |
| C-H | [c]1nsc2c1CNCS2 + [H] (hydrogen atom) | 459 |
| N-H | c1nsc2c1C[N]CS2 + [H] (hydrogen atom) | 407 |
| C-H | [CH]1NCc2cnsc2S1 + [H] (hydrogen atom) | 386 |
| C-H | [CH]1NCSc2sncc21 + [H] (hydrogen atom) | 342 |